Geometry, computed (gas phase, Å, at the energy minimum)

**CC(=O)O[C@@H]1C=CCC[C@H]1O, C8H12O3**

23
CC(=O)O[C@@H]1C=CCC[C@H]1O
H -1.23 1.29 1.70
O -0.97 0.49 -2.59
H -0.67 2.87 -3.45
H 1.56 -0.44 -0.08
C -0.36 2.80 -2.41
O -0.23 1.30 -0.62
H -0.94 3.50 -1.80
H 0.69 3.07 -2.32
H 0.49 -2.27 3.01
H 0.03 -1.03 -2.05
C -0.64 0.40 1.50
C 0.53 -2.07 0.86
H 1.80 -1.28 2.42
C -0.50 0.03 0.05
H -1.44 -0.36 -0.36
C -0.07 -0.29 2.49
O 0.54 -1.60 -1.45
C -0.56 1.40 -1.91
H 1.27 -2.83 0.62
C 0.75 -1.52 2.27
C 0.61 -0.98 -0.19
H -0.45 -2.54 0.79
H -0.21 0.06 3.51

Rotational constants (GHz): 2.173, 0.748, 0.597

**O[C@@H](c1ccc2ccccc2c1)[C@@H]1CCCO[C@]1(O)Br, C16H17BrO3**

37
O[C@@H](c1ccc2ccccc2c1)[C@@H]1CCCO[C@]1(O)Br
C 0.26 -0.18 -0.98
H 0.90 -0.39 2.22
H -1.09 -2.03 0.57
H 1.30 -2.37 -1.95
H -2.47 0.96 -2.68
C -0.47 4.50 -2.74
H 1.39 5.41 -2.11
Br 2.41 -2.89 2.09
C 0.76 -1.43 -0.31
O 0.70 -2.54 -1.21
H 0.68 -2.23 4.09
H -0.88 -0.33 3.93
O 0.27 -4.21 0.80
H 0.53 -3.94 -0.10
C 0.37 -3.12 1.58
C -0.33 -2.38 3.72
C -1.50 0.96 -2.19
C -1.23 3.36 -2.76
C -0.12 -0.67 1.93
C 1.00 0.97 -0.96
H -0.58 0.20 1.47
H -1.96 -1.26 2.89
H -0.85 5.41 -3.19
C -0.91 -1.10 3.16
H -1.59 -1.10 -1.64
H 2.26 3.36 -1.07
O -0.30 -3.41 2.72
H 1.98 0.97 -0.48
H 1.80 -1.27 0.01
C 0.80 4.50 -2.12
C 0.53 2.17 -1.55
C -0.07 -1.81 0.92
H -0.94 -2.80 4.52
C -1.01 -0.18 -1.61
C -0.75 2.16 -2.18
H -2.20 3.35 -3.24
C 1.29 3.36 -1.54

Rotational constants (GHz): 0.621, 0.132, 0.130

**O[C@@H](c1ccc2ccccc2c1)[C@H]1CCCO[C@@]1(O)Br, C16H17BrO3**

37
O[C@@H](c1ccc2ccccc2c1)[C@H]1CCCO[C@@]1(O)Br
H -4.41 0.03 1.87
C -1.63 -0.72 0.50
C 2.61 1.04 -0.16
H 2.78 4.11 -1.65
H -3.46 -3.41 0.05
C -2.24 -2.29 -1.34
C -0.58 -0.24 1.52
C 3.11 3.13 -1.32
C -1.16 -1.90 -0.34
H 5.06 3.32 -2.14
H 0.56 3.73 -0.63
C 0.43 0.64 0.81
C 3.93 0.61 -0.45
H 4.25 -0.37 -0.10
C 1.70 0.21 0.55
H -0.94 -2.75 0.32
H -1.82 0.12 -0.18
Br -2.89 -2.42 2.57
H 5.80 1.08 -1.36
C 2.20 2.32 -0.60
H -1.96 -3.19 -1.89
O 0.12 -1.30 2.14
C 0.02 1.93 0.38
H -0.99 2.26 0.60
O -3.93 -1.41 0.17
H 2.02 -0.76 0.90
C 0.88 2.74 -0.31
H -4.37 -2.71 -1.29
C 4.38 2.69 -1.59
C 4.80 1.42 -1.14
H -0.53 -1.82 2.62
C -3.54 -2.55 -0.61
H -2.39 -1.49 -2.07
O -3.48 0.16 1.66
C -3.01 -0.96 1.07
H -1.09 0.37 2.27
H -0.23 -1.63 -0.84

Rotational constants (GHz): 0.694, 0.127, 0.124

**C=C(O)N(C)c1cccc2csc(/N=N/c3ccnnn3)c12, C14H12N6OS**

34
C=C(O)N(C)c1cccc2csc(/N=N/c3ccnnn3)c12
C 2.00 1.38 0.83
C -2.12 2.29 -0.23
C -1.31 0.27 0.63
C -1.14 3.48 -2.06
N 1.50 -4.18 0.82
C 0.19 -4.99 2.52
C -2.14 3.39 -1.13
H 2.46 1.35 -2.62
H 1.62 2.37 0.65
N 1.22 -5.15 1.68
C -0.59 -3.86 2.53
C 1.82 0.40 -0.06
H 2.49 -0.40 -2.38
C 1.84 0.46 -2.46
S -2.77 0.52 1.52
O 2.42 -0.80 0.06
H 0.02 -5.82 3.20
H 2.55 1.18 1.74
N 1.05 0.55 -1.24
N -0.56 -0.85 0.75
C -0.24 -2.89 1.61
H -2.94 4.12 -1.09
C -0.08 2.54 -2.09
C 0.01 1.48 -1.21
H 1.17 0.33 -3.31
H 0.70 2.67 -2.83
C -3.08 1.98 0.72
H -1.43 -3.72 3.20
C -1.07 1.32 -0.27
H -3.96 2.55 0.96
H 1.74 -1.50 0.02
H -1.14 4.29 -2.77
N 0.80 -3.07 0.78
N -1.03 -1.73 1.55

Rotational constants (GHz): 0.476, 0.194, 0.148